Heats of reaction (computed, isolated molecules, 298.15 K, ±0.04 eV)

| reaction | reaction enthalpy (eV) |
| --- | --- |
| COC(=O)N1CCC(c2ccccc2)C1 + ClCl (chlorine) ⇌ O=C(OCCl)N1CCC(c2ccccc2)C1 + Cl (hydrogen chloride) | -1.281 |
| COC(=O)N1CCC(c2ccccc2)C1 + ClCl (chlorine) ⇌ COC(=O)N1CC(Cl)C(c2ccccc2)C1 + Cl (hydrogen chloride) | -1.319 |
| COC(=O)N1CCC(c2ccccc2)C1 + ClCl (chlorine) ⇌ COC(=O)N1CCC(c2cccc(Cl)c2)C1 + Cl (hydrogen chloride) | -1.277 |
| COC(=O)N1CCC(c2ccccc2)C1 + ClCl (chlorine) ⇌ COC(=O)N1CCC(c2ccc(Cl)cc2)C1 + Cl (hydrogen chloride) | -1.271 |